Dissociation curves of C[C@@H](F)CF and O=c1cccc[nH]1, F···H (calculated, isolated molecules, molecules kept rigid in the shapes that they have in contact, zero with the same shapes far apart, from a machine-learned potential, ±0.4 kJ/mol):

| distance (Å) | energy (kJ/mol) |
| --- | --- |
| 1.53 | -13 |
| 1.73 | -31 |
| 1.93 | -35 |
| 2.13 | -33 |
| 2.33 | -28 |
| 2.63 | -22 |
| 2.93 | -17 |
| 3.43 | -10 |
| 3.93 | -7 |
| 4.93 | -3 |
| 5.93 | -2 |
| 7.93 | -1 |